Computed bonds broken and formed (gas phase, 298.15 K, bond dissociation enthalpies in kJ/mol, from a machine-learned potential, ±1.8 kJ/mol)

CC(C)COO + hydrogen fluoride, F -> fluoromethane, CF + CCCOO: ΔH 65.9 kJ/mol
  broken: C-C in CC(C)COO 373.0, F-H in hydrogen fluoride, F 570.3
  formed: C-F in fluoromethane, CF 461.5, C-H in CCCOO 415.9